Electron affinities of radicals (computed, isolated molecules, 298.15 K, from a machine-learned potential, ±0.4 kcal/mol):

| radical | anion | electron affinity (kcal/mol) |
| --- | --- | --- |
| NC=C[CH]C(=O)O | NC=C[CH-]C(=O)O | 27.3 |
| [NH]C=CCF | [NH-]C=CCF | 39.7 |
| [NH]C=CCC(=O)O | [NH-]C=CCC(=O)O | 45.1 |
| [NH]C=CC(F)F | [NH-]C=CC(F)F | 45.9 |
| [NH]C=CC(F)(F)F | [NH-]C=CC(F)(F)F | 50.8 |
| NC(=O)C=C[CH]C(=O)O | NC(=O)C=C[CH-]C(=O)O | 55.4 |
| [NH]C=CC(=O)O | [NH-]C=CC(=O)O | 60.4 |
| [NH]C(=O)C=CC1CC1 | [NH-]C(=O)C=CC1CC1 | 66.4 |
| [NH]C(=O)C=CCF | [NH-]C(=O)C=CCF | 72.4 |
| [NH]C(=O)C=CCCl | [NH-]C(=O)C=CCCl | 72.8 |
| NC=CC([O])=O | NC=CC(=O)[O-] | 76.8 |
| [NH]C(=O)C=C[N+](=O)[O-] | [NH-]C(=O)C=C[N+](=O)[O-] | 85.4 |
| [NH]C(=O)C=CCC(=O)O | [NH-]C(=O)C=CCC(=O)O | 91.0 |
| NC(=O)C=CCC([O])=O | NC(=O)C=CCC(=O)[O-] | 96.4 |